Bond lengths and angles (calculated, isolated molecules, atoms numbered as in the SMILES, hydrogens last)

CC(C)c1ccc(N)cc1Cc1ccccc1:

bond: length (Å)
C1-C2: 1.528
C2-C3: 1.529
C2-C4: 1.514
C4:C5: 1.395
C5:C6: 1.387
C6:C7: 1.393
C7-N8: 1.400
C7:C9: 1.393
C9:C10: 1.394
C10-C11: 1.510
C11-C12: 1.513
C12:C13: 1.393
C13:C14: 1.391
C14:C15: 1.390
C15:C16: 1.391
C16:C17: 1.390
C10:C4: 1.403
C17:C12: 1.395
C1-H18: 1.090
C1-H19: 1.090
C1-H20: 1.090
C2-H21: 1.090
C3-H22: 1.091
C3-H23: 1.091
C3-H24: 1.090
C5-H25: 1.083
C6-H26: 1.083
N8-H27: 1.007
N8-H28: 1.007
C9-H29: 1.084
C11-H30: 1.092
C11-H31: 1.091
C13-H32: 1.083
C14-H33: 1.081
C15-H34: 1.081
C16-H35: 1.081
C17-H36: 1.082

angle: value (degrees)
C1-C2-C3: 110.8
C1-C2-C4: 111.8
C3-C2-C4: 111.2
C2-C4-C5: 119.7
C2-C4-C10: 122.6
C5-C4-C10: 117.7
C4-C5-C6: 122.3
C5-C6-C7: 119.9
C6-C7-N8: 120.9
C6-C7-C9: 118.3
N8-C7-C9: 120.7
C7-C9-C10: 121.8
C9-C10-C11: 118.4
C9-C10-C4: 119.9

N#Cc1ncccc1[N+](=O)[O-]:

bond: length (Å)
N1#C2: 1.157
C2-C3: 1.442
C3:N4: 1.338
N4:C5: 1.331
C5:C6: 1.392
C6:C7: 1.383
C7:C8: 1.385
C8-N9: 1.467
N9=O10: 1.222
N9-O11: 1.218
C8:C3: 1.395
C5-H12: 1.081
C6-H13: 1.079
C7-H14: 1.079

angle: value (degrees)
N1-C2-C3: 175.4
C2-C3-N4: 114.6
C2-C3-C8: 123.8
N4-C3-C8: 121.6
C3-N4-C5: 118.1
N4-C5-C6: 123.7
C5-C6-C7: 118.4
C6-C7-C8: 118.0
C7-C8-N9: 118.0
C7-C8-C3: 120.1
N9-C8-C3: 121.9
C8-N9-O10: 116.8
C8-N9-O11: 117.4
O10-N9-O11: 125.8

CC/C=C/C=C/c1ccc(C#N)cc1:

bond: length (Å)
C1-C2: 1.527
C2-C3: 1.494
C3=C4: 1.341
C4-C5: 1.447
C5=C6: 1.345
C6-C7: 1.461
C7:C8: 1.400
C8:C9: 1.386
C9:C10: 1.394
C10-C11: 1.433
C11#N12: 1.159
C10:C13: 1.398
C13:C14: 1.383
C14:C7: 1.402
C1-H15: 1.090
C1-H16: 1.089
C1-H17: 1.089
C2-H18: 1.093
C2-H19: 1.091
C3-H20: 1.087
C4-H21: 1.086
C5-H22: 1.085
C6-H23: 1.085
C8-H24: 1.082
C9-H25: 1.080
C13-H26: 1.080
C14-H27: 1.080

angle: value (degrees)
C1-C2-C3: 112.1
C2-C3-C4: 124.8
C3-C4-C5: 123.5
C4-C5-C6: 123.3
C5-C6-C7: 126.5
C6-C7-C8: 118.8
C6-C7-C14: 123.1
C8-C7-C14: 118.1
C7-C8-C9: 121.4
C8-C9-C10: 119.6
C9-C10-C11: 120.2
C9-C10-C13: 119.8
C11-C10-C13: 120.0
C10-C11-N12: 179.8

CC/C=C\C=C/c1ccc(C#N)cc1:

bond: length (Å)
C1-C2: 1.529
C2-C3: 1.497
C3=C4: 1.344
C4-C5: 1.452
C5=C6: 1.348
C6-C7: 1.469
C7:C8: 1.400
C8:C9: 1.387
C9:C10: 1.396
C10-C11: 1.434
C11#N12: 1.158
C10:C13: 1.397
C13:C14: 1.385
C14:C7: 1.400
C1-H15: 1.089
C1-H16: 1.089
C1-H17: 1.090
C2-H18: 1.089
C2-H19: 1.091
C3-H20: 1.085
C4-H21: 1.082
C5-H22: 1.082
C6-H23: 1.084
C8-H24: 1.080
C9-H25: 1.080
C13-H26: 1.080
C14-H27: 1.082

angle: value (degrees)
C1-C2-C3: 111.3
C2-C3-C4: 126.8
C3-C4-C5: 124.8
C4-C5-C6: 126.7
C5-C6-C7: 127.5
C6-C7-C8: 122.7
C6-C7-C14: 118.9
C8-C7-C14: 118.4
C7-C8-C9: 120.9
C8-C9-C10: 119.9
C9-C10-C11: 120.1
C9-C10-C13: 120.0
C11-C10-C13: 119.9
C10-C11-N12: 179.7

CC/C=C\C=C\c1ccc(C#N)cc1:

bond: length (Å)
C1-C2: 1.528
C2-C3: 1.496
C3=C4: 1.344
C4-C5: 1.448
C5=C6: 1.346
C6-C7: 1.461
C7:C8: 1.400
C8:C9: 1.386
C9:C10: 1.395
C10-C11: 1.433
C11#N12: 1.159
C10:C13: 1.399
C13:C14: 1.383
C14:C7: 1.402
C1-H15: 1.089
C1-H16: 1.089
C1-H17: 1.090
C2-H18: 1.089
C2-H19: 1.092
C3-H20: 1.085
C4-H21: 1.084
C5-H22: 1.082
C6-H23: 1.085
C8-H24: 1.082
C9-H25: 1.080
C13-H26: 1.080
C14-H27: 1.080

angle: value (degrees)
C1-C2-C3: 111.5
C2-C3-C4: 127.3
C3-C4-C5: 126.1
C4-C5-C6: 122.5
C5-C6-C7: 126.4
C6-C7-C8: 118.7
C6-C7-C14: 123.1
C8-C7-C14: 118.1
C7-C8-C9: 121.4
C8-C9-C10: 119.6
C9-C10-C11: 120.1
C9-C10-C13: 119.8
C11-C10-C13: 120.1
C10-C11-N12: 179.9

COCCC=N:

bond: length (Å)
C1-O2: 1.408
O2-C3: 1.411
C3-C4: 1.516
C4-C5: 1.496
C5=N6: 1.273
C1-H7: 1.094
C1-H8: 1.086
C1-H9: 1.094
C3-H10: 1.097
C3-H11: 1.096
C4-H12: 1.092
C4-H13: 1.089
C5-H14: 1.091
N6-H15: 1.018

angle: value (degrees)
C1-O2-C3: 111.6
O2-C3-C4: 108.5
C3-C4-C5: 111.9
C4-C5-N6: 120.7